## Computed reaction thermochemistry (isolated molecules, 298.15 K, ±2 kJ/mol)

{"reaction": "N#CC1CCC(O)C1 + O → NC(=O)C1CCC(O)C1", "reaction_enthalpy_kj_per_mol": -83.7, "gibbs_energy_of_reaction_kj_per_mol": -33.2}
{"reaction": "N#CC1CCC(O)C1 + C → C#N + CC1CCC(O)C1", "reaction_enthalpy_kj_per_mol": 42.3, "gibbs_energy_of_reaction_kj_per_mol": 40.3}